Relaxed molecules, calculated positions (Å). Atoms in no particular order

{"atoms": ["H", "C", "O", "H", "C", "C", "H", "H", "H", "C", "C", "O", "C", "C", "C", "H", "O", "H", "H", "N", "H", "H", "N", "H", "C", "C", "O", "C", "H", "C", "H", "H"],
 "positions": [[-2.79, 1.97, 2.61], [-0.31, -0.42, 2.46], [-2.33, -1.38, 0.14], [-2.44, -0.39, 2.27], [-0.27, -1.72, 2.75], [0.3, -1.44, -1.95], [0.58, 0.19, 2.45], [0.66, -2.2, 3.0], [-1.82, 1.21, -1.68], [-0.16, -0.12, -1.9], [0.73, 0.92, -2.1], [4.65, 0.03, -2.9], [1.63, -1.71, -2.22], [2.07, 0.67, -2.37], [2.49, -0.65, -2.43], [0.38, 1.95, -2.05], [-1.56, 0.67, 0.72], [-1.16, -2.32, 2.75], [-2.26, -0.42, -2.24], [-0.71, 2.5, 2.64], [-1.82, 1.33, 3.95], [-0.8, 3.31, 3.23], [3.91, -0.92, -2.72], [2.78, 1.47, -2.54], [-1.8, 1.57, 2.88], [-1.61, 0.15, -1.58], [4.26, -2.09, -2.76], [-1.9, -0.29, -0.16], [-0.39, -2.25, -1.78], [-1.59, 0.28, 2.12], [2.01, -2.72, -2.27], [-0.74, 2.83, 1.68]]}

Bonds of each atom but hydrogen, with their lengths:
C2: C5 1.33, H7 1.08, C30 1.50
O3: C28 1.21
C5: C2 1.33, H8 1.08, H18 1.07
C6: C10 1.40, C13 1.38, H29 1.08
C10: C6 1.40, C11 1.38, C26 1.51
C11: C10 1.38, C14 1.39, H16 1.09
O12: N23 1.22
C13: C6 1.38, C15 1.38, H31 1.08
C14: C11 1.39, C15 1.39, H24 1.08
C15: C13 1.38, C14 1.39, N23 1.47
O17: C28 1.35, C30 1.45
N20: H22 1.01, C25 1.45, H32 1.02
N23: O12 1.22, C15 1.47, O27 1.22
C25: H1 1.10, N20 1.45, H21 1.10, C30 1.51
C26: H9 1.09, C10 1.51, H19 1.09, C28 1.51
O27: N23 1.22
C28: O3 1.21, O17 1.35, C26 1.51
C30: C2 1.50, H4 1.09, O17 1.45, C25 1.51

Double bonds: C2=C5, O3=C28, O12=N23
Aromatic bonds: C6:C10, C6:C13, C10:C11, C11:C14, C13:C15, C14:C15

SMILES: C=C[C@@H](CN)OC(=O)Cc1ccc([N+](=O)[O-])cc1

Atoms in the order of the SMILES: C5, C2, C30, C25, N20, O17, C28, O3, C26, C10, C11, C14, C15, N23, O12, O27, C13, C6

---

{"atoms": ["C", "C", "H", "H", "H", "H", "H", "H", "O", "H", "H", "C", "Si"],
 "positions": [[-0.24, -1.12, -1.33], [1.42, 0.77, 0.87], [-2.27, -0.67, 0.48], [1.85, 0.39, -0.05], [0.47, -0.59, -1.95], [2.01, 1.51, 1.4], [-0.42, 1.5, 1.76], [0.3, -1.85, -0.73], [0.82, -0.22, 1.7], [-0.92, -1.67, -1.99], [-1.79, 1.15, -1.0], [-0.04, 0.76, 1.06], [-1.19, 0.04, -0.23]]}

Bonds of each atom but hydrogen, with their lengths:
C1: H5 1.08, H8 1.09, H10 1.10, Si13 1.86
C2: H4 1.08, H6 1.08, O9 1.42, C12 1.47
O9: C2 1.42, C12 1.45
C12: C2 1.47, H7 1.09, O9 1.45, Si13 1.87
Si13: C1 1.86, H3 1.47, H11 1.48, C12 1.87

SMILES: C[SiH2][C@@H]1CO1

Atoms in the order of the SMILES: C1, Si13, C12, C2, O9